A relaxed molecule: calculated positions (Å); atoms in the order of the SMILES, hydrogens last

O=[N+]([O-])c1ccc(C2=C[C@@H]2CF)cc1

Bonds of each atom but hydrogen, with their lengths:
O1: N2 1.221
N2: O1 1.221, O3 1.222, C4 1.468
O3: N2 1.222
C4: N2 1.468, C5 1.386, C14 1.390
C5: C4 1.386, C6 1.387, H15 1.078
C6: C5 1.387, C7 1.397, H16 1.080
C7: C6 1.397, C8 1.443, C13 1.400
C8: C7 1.443, C9 1.298, C10 1.500
C9: C8 1.298, C10 1.509, H17 1.074
C10: C8 1.500, C9 1.509, C11 1.497, H18 1.087
C11: C10 1.497, F12 1.397, H19 1.090, H20 1.090
F12: C11 1.397
C13: C7 1.400, C14 1.384, H21 1.082
C14: C4 1.390, C13 1.384, H22 1.078

Double bonds: O1=N2, C8=C9
Aromatic bonds: C4:C5, C4:C14, C5:C6, C6:C7, C7:C13, C13:C14

atom	x (Å)	y (Å)	z (Å)
O1	1.138	-3.051	3.397
N2	1.181	-1.833	3.478
O3	1.479	-1.211	4.487
C4	0.850	-1.059	2.275
C5	0.498	-1.739	1.120
C6	0.184	-1.001	-0.012
C7	0.226	0.395	0.023
C8	-0.112	1.142	-1.164
C9	-0.332	2.250	-1.804
C10	-0.460	0.984	-2.615
C11	-1.807	0.459	-3.003
F12	-1.810	-0.935	-2.910
C13	0.586	1.053	1.205
C14	0.902	0.328	2.341
H15	0.472	-2.817	1.122
H16	-0.109	-1.495	-0.927
H17	-0.381	3.322	-1.834
H18	0.335	0.729	-3.311
H19	-2.577	0.835	-2.329
H20	-2.064	0.706	-4.033
H21	0.618	2.134	1.226
H22	1.182	0.807	3.265